# Acidities, computed (gas phase, 298.15 K, from a machine-learned potential, ±0.6 kcal/mol)

## CC(=O)Oc1cccc2cc(C(F)(F)F)[nH]c12

| ion formed | atom | deprotonation enthalpy (kcal/mol) |
| --- | --- | --- |
| CC(=O)Oc1cccc2cc(C(F)(F)F)[n-]c12 | N | 331.4 |
| [CH2-]C(=O)Oc1cccc2cc(C(F)(F)F)[nH]c12 | C | 349.5 |

## c1cc(CNc2ccc[nH]2)cc(CNC2CCCCCC2)c1

| ion formed | atom | deprotonation enthalpy (kcal/mol) |
| --- | --- | --- |
| c1cc(CNc2ccc[n-]2)cc(CNC2CCCCCC2)c1 | N | 350.0 |
| c1cc(C[N-]c2ccc[nH]2)cc(CNC2CCCCCC2)c1 | N | 360.8 |
| c1cc(C[N-]C2CCCCCC2)cc(CNc2ccc[nH]2)c1 | N | 379.9 |

## C#CC=C(C)CC

| ion formed | atom | deprotonation enthalpy (kcal/mol) |
| --- | --- | --- |
| [C-]#CC=C(C)CC | C | 375.2 |

## COC(=O)c1cc(S(C)(=O)=O)on1

| ion formed | atom | deprotonation enthalpy (kcal/mol) |
| --- | --- | --- |
| [CH2-]S(=O)(=O)c1cc(C(=O)OC)no1 | C | 349.7 |

## CC(CN)C1CC1

| ion formed | atom | deprotonation enthalpy (kcal/mol) |
| --- | --- | --- |
| CC(C[NH-])C1CC1 | N | 395.6 |